Bonds broken and formed (computed, gas phase, 298.15 K, bond dissociation enthalpies in kJ/mol, ±2 kJ/mol):

CC(=O)CCC(CN)C(=O)O + S → CC(=O)CCC(S)CN + O=CO
Broken: C-C in CC(=O)CCC(CN)C(=O)O 396, S-H in S 380
Formed: C-S in CC(=O)CCC(S)CN 318, C-H in O=CO 412
ΔH = 776 - 730 = 46 kJ/mol

CC(=O)NC(C)C(=O)O + N → CC(NN)C(=O)O + CC=O
Broken: N-C in CC(=O)NC(C)C(=O)O 408, N-H in N 449
Formed: N-N in CC(NN)C(=O)O 272, C-H in CC=O 373
ΔH = 857 - 645 = 212 kJ/mol

CC(=O)NCC(C(=O)O)c1ccc(C#N)cc1 + CCl → CCNC(C)=O + N#Cc1ccc(C(Cl)C(=O)O)cc1
Broken: C-C in CC(=O)NCC(C(=O)O)c1ccc(C#N)cc1 291, C-Cl in CCl 350
Formed: C-C in CCNC(C)=O 350, C-Cl in N#Cc1ccc(C(Cl)C(=O)O)cc1 264
ΔH = 641 - 614 = 27 kJ/mol

CC(=O)NCC(C)C(=O)O + BrBr → CC(Br)C(=O)O + CC(=O)NCBr
Broken: C-C in CC(=O)NCC(C)C(=O)O 327, Br-Br in BrBr 192
Formed: C-Br in CC(Br)C(=O)O 254, C-Br in CC(=O)NCBr 270
ΔH = 519 - 524 = -5 kJ/mol

CC(=O)OC(C)C(=O)O + OO → CC(O)C(=O)O + CC(=O)OO
Broken: C-O in CC(=O)OC(C)C(=O)O 339, O-O in OO 210
Formed: C-O in CC(O)C(=O)O 372, O-O in CC(=O)OO 192
ΔH = 549 - 564 = -15 kJ/mol

CC(=O)OC(Cc1ccc(Cl)cc1)C(=O)O + O → CC(=O)OC(O)Cc1ccc(Cl)cc1 + O=CO
Broken: C-C in CC(=O)OC(Cc1ccc(Cl)cc1)C(=O)O 375, O-H in O 496
Formed: C-O in CC(=O)OC(O)Cc1ccc(Cl)cc1 430, C-H in O=CO 412
ΔH = 871 - 842 = 29 kJ/mol